## Heats of reaction, calculated (isolated molecules, 298.15 K, machine-learned potential, ±4 kJ/mol)

reaction: type, reaction enthalpy (kJ/mol), Gibbs energy of reaction (kJ/mol)
CN(C)c1cc(C(N)=O)ccn1 + O[N+](=O)[O-] (nitric acid) = CN(C)c1cc(C(N)=O)cc([N+](=O)[O-])n1 + O (water): nitration of the aromatic ring with nitric acid, -126.7, -122.0
CN(C)c1cc(C(N)=O)ccn1 + ClCl (chlorine) = CN(C)c1cc(C(N)=O)c(Cl)cn1 + Cl (hydrogen chloride): chlorination of the aromatic ring, -110.8, -108.7
CN(C)c1cc(C(N)=O)ccn1 + ClCl (chlorine) = CN(C)c1cc(C(N)=O)cc(Cl)n1 + Cl (hydrogen chloride): chlorination of the aromatic ring, -131.0, -129.5
CN(C)c1cc(C(N)=O)ccn1 + C (methane) = Cc1ccnc(N(C)C)c1 + NC=O (formamide): exchange of groups with methane, 30.6, 18.0
COc1ccn(C#CC2CCC(CCF)N2B(O)O)n1 + [H][H] (hydrogen) = COc1ccn(C=CC2CCC(CCF)N2B(O)O)n1: hydrogenation of the C#C bond to C=C, -218.7, -177.8
COc1ccn(C#CC2CCC(CCF)N2B(O)O)n1 + ClCl (chlorine) = OB(O)N1C(C#Cn2ccc(OCCl)n2)CCC1CCF + Cl (hydrogen chloride): chlorination of a saturated carbon, -118.1, -114.3
COc1ccn(C#CC2CCC(CCF)N2B(O)O)n1 + C (methane) = CCC1CCC(C#Cn2ccc(OC)n2)N1B(O)O + CF (fluoromethane): exchange of groups with methane, 25.4, 19.3
COc1ccn(C#CC2CCC(CCF)N2B(O)O)n1 + O[N+](=O)[O-] (nitric acid) = COc1cc([N+](=O)[O-])n(C#CC2CCC(CCF)N2B(O)O)n1 + O (water): nitration of the aromatic ring with nitric acid, -94.7, -86.8
Sc1cccc2ccc(C3CC3)cc12 + ClCl (chlorine) = Sc1cc(Cl)cc2ccc(C3CC3)cc12 + Cl (hydrogen chloride): chlorination of the aromatic ring, -122.2, -119.8
Sc1cccc2ccc(C3CC3)cc12 + ClCl (chlorine) = Sc1cccc2ccc(C3(Cl)CC3)cc12 + Cl (hydrogen chloride): chlorination of a saturated carbon, -119.4, -116.9
Sc1cccc2ccc(C3CC3)cc12 + ClCl (chlorine) = Sc1cccc2c(Cl)cc(C3CC3)cc12 + Cl (hydrogen chloride): chlorination of the aromatic ring, -122.1, -119.7
Sc1cccc2ccc(C3CC3)cc12 + [H][H] (hydrogen) = CCCc1ccc2cccc(S)c2c1: opening of the three-membered ring with hydrogen, -149.3, -116.8
O=C(Nc1cccnc1)c1cc(C(F)F)cnn1 + ClCl (chlorine) = O=C(Nc1ccc(Cl)nc1)c1cc(C(F)F)cnn1 + Cl (hydrogen chloride): chlorination of the aromatic ring, -126.6, -123.8
O=C(Nc1cccnc1)c1cc(C(F)F)cnn1 + C (methane) = Cc1cnnc(C(=O)Nc2cccnc2)c1 + FCF: exchange of groups with methane, 6.8, -3.8
O=C(Nc1cccnc1)c1cc(C(F)F)cnn1 + O (water) = Nc1cccnc1 (3-aminopyridine) + O=C(O)c1cc(C(F)F)cnn1: hydrolysis of the C(=O)-N bond, 28.8, 20.5
O=C(Nc1cccnc1)c1cc(C(F)F)cnn1 + ClCl (chlorine) = O=C(Nc1cccnc1Cl)c1cc(C(F)F)cnn1 + Cl (hydrogen chloride): chlorination of the aromatic ring, -131.4, -127.8
NC(=O)c1ccc2c(C3CC3)c[nH]c2c1 + ClCl (chlorine) = NC(=O)c1cc2[nH]cc(C3CC3)c2cc1Cl + Cl (hydrogen chloride): chlorination of the aromatic ring, -111.2, -108.4
NC(=O)c1ccc2c(C3CC3)c[nH]c2c1 + O[N+](=O)[O-] (nitric acid) = NC(=O)c1cc2[nH]cc(C3CC3)c2cc1[N+](=O)[O-] + O (water): nitration of the aromatic ring with nitric acid, -105.6, -98.6
NC(=O)c1ccc2c(C3CC3)c[nH]c2c1 + ClCl (chlorine) = NC(=O)c1ccc2c(C3(Cl)CC3)c[nH]c2c1 + Cl (hydrogen chloride): chlorination of a saturated carbon, -123.5, -119.8
NC(=O)c1ccc2c(C3CC3)c[nH]c2c1 + [H][H] (hydrogen) = CCCc1c[nH]c2cc(C(N)=O)ccc12: opening of the three-membered ring with hydrogen, -151.3, -118.2
CS(=O)(=O)CNS(=O)(=O)CC1CC1 + [H][H] (hydrogen) = CCCCS(=O)(=O)NCS(C)(=O)=O: opening of the three-membered ring with hydrogen, -147.5, -114.6
CS(=O)(=O)CNS(=O)(=O)CC1CC1 + ClCl (chlorine) = O=S(=O)(CCl)CNS(=O)(=O)CC1CC1 + Cl (hydrogen chloride): chlorination of a saturated carbon, -88.7, -84.9
CS(=O)(=O)CNS(=O)(=O)CC1CC1 + C (methane) = CC1CC1 (methylcyclopropane) + CS(=O)(=O)CNS(C)(=O)=O: exchange of groups with methane, 19.6, 9.3
CS(=O)(=O)CNS(=O)(=O)CC1CC1 + [H][H] (hydrogen) = CC(C)CS(=O)(=O)NCS(C)(=O)=O: opening of the three-membered ring with hydrogen, -152.6, -118.4